Gate cut from zinc oxide, Zn15O15, computed

Root-mean-square spreads of the atoms along three axes (Å): as cut 7.1 × 2.4 × 0.8, relaxed 9.7 × 4.6 × 0.6

Energy released: 27.2 eV, ±2%

* * *

House cut from table salt, Na16Cl16, heated, 1.5 ps at each temperature

| temperature (K) | bonds left from before heating | pieces | outcome |
| --- | --- | --- | --- |
| 300 | 100% | 1 | holds its shape |
| 700 | 97% | 1 | holds its shape |
| 1100 | 88% | 1 | bends but holds |
| 1600 | 44% | 1 | loses its order |
| 2200 | 36% | 1 | loses its order |

Relaxed (Å):
Cl (-2.40, -3.25, 3.13); Na (-2.43, -2.81, 5.68); Cl (-3.02, -2.56, 8.26); Cl (-3.20, 0.36, 0.39); Na (-2.77, -0.69, 2.73); Cl (-2.62, -0.04, 5.34); Na (-2.96, 0.08, 8.02); Na (-2.63, 2.85, 0.55); Cl (-2.39, 3.68, 2.98); Na (-2.65, 2.67, 5.35); Cl (-3.14, 2.74, 7.95); Cl (0.21, -2.47, -0.46); Na (-0.01, -2.89, 2.15); Cl (0.30, -2.87, 6.13); Na (-0.48, -2.41, 8.59); Na (-0.63, -0.03, -0.06); Cl (0.04, -0.09, 2.74); Na (0.16, -0.09, 5.67); Cl (-0.18, 0.17, 8.52); Cl (-0.03, 2.62, -0.07); Na (0.06, 2.69, 2.77); Cl (0.22, 2.77, 5.68); Na (-0.60, 2.69, 8.20); Na (2.73, -2.35, -0.09); Cl (2.72, -2.90, 2.52); Na (2.65, -2.68, 5.08); Cl (3.59, 0.08, 0.03); Na (2.80, -0.07, 2.60); Cl (3.00, -0.11, 5.36); Na (2.56, 2.43, 0.08); Cl (2.79, 2.80, 2.67); Na (2.78, 2.46, 5.22)